Bond lengths and angles (computed, gas phase, atoms numbered as in the SMILES, hydrogens last)

CC(=O)[C@@H]1CSCS1:

bond: length (Å)
C1-C2: 1.505
C2=O3: 1.211
C2-C4: 1.521
C4-C5: 1.527
C5-S6: 1.821
S6-C7: 1.805
C7-S8: 1.799
S8-C4: 1.818

angle: value (degrees)
C1-C2-O3: 122.6
C1-C2-C4: 116.6
O3-C2-C4: 120.8
C2-C4-C5: 113.0
C2-C4-S8: 106.7
C5-C4-S8: 109.3
C4-C5-S6: 111.1
C5-S6-C7: 96.4
S6-C7-S8: 107.7
C7-S8-C4: 91.9

CC(=O)O[C@@H]1CSCS1:

bond: length (Å)
C1-C2: 1.497
C2=O3: 1.203
C2-O4: 1.353
O4-C5: 1.435
C5-C6: 1.517
C6-S7: 1.817
S7-C8: 1.820
C8-S9: 1.802
S9-C5: 1.787

angle: value (degrees)
C1-C2-O3: 126.0
C1-C2-O4: 110.7
O3-C2-O4: 123.3
C2-O4-C5: 115.2
O4-C5-C6: 110.8
O4-C5-S9: 108.7
C6-C5-S9: 108.0
C5-C6-S7: 109.2
C6-S7-C8: 97.1
S7-C8-S9: 109.3
C8-S9-C5: 93.4

COC(=O)[C@@H]1CSCS1:

bond: length (Å)
C1-O2: 1.434
O2-C3: 1.339
C3=O4: 1.203
C3-C5: 1.512
C5-C6: 1.521
C6-S7: 1.799
S7-C8: 1.795
C8-S9: 1.818
S9-C5: 1.835

angle: value (degrees)
C1-O2-C3: 114.5
O2-C3-O4: 124.1
O2-C3-C5: 110.4
O4-C3-C5: 125.5
C3-C5-C6: 111.8
C3-C5-S9: 107.6
C6-C5-S9: 109.1
C5-C6-S7: 108.3
C6-S7-C8: 91.4
S7-C8-S9: 108.3
C8-S9-C5: 96.4

CP(C)[C@@H]1CSCS1:

bond: length (Å)
C1-P2: 1.837
P2-C3: 1.841
P2-C4: 1.855
C4-C5: 1.522
C5-S6: 1.804
S6-C7: 1.797
C7-S8: 1.824
S8-C4: 1.821

angle: value (degrees)
C1-P2-C3: 98.5
C1-P2-C4: 99.1
C3-P2-C4: 97.9
P2-C4-C5: 111.2
P2-C4-S8: 109.1
C5-C4-S8: 107.9
C4-C5-S6: 108.0
C5-S6-C7: 92.5
S6-C7-S8: 109.0
C7-S8-C4: 97.6

C[S@@](=O)[C@H]1CSCS1:

bond: length (Å)
C1-S2: 1.792
S2=O3: 1.485
S2-C4: 1.836
C4-C5: 1.526
C5-S6: 1.804
S6-C7: 1.794
C7-S8: 1.818
S8-C4: 1.810

angle: value (degrees)
C1-S2-O3: 106.2
C1-S2-C4: 101.2
O3-S2-C4: 104.6
S2-C4-C5: 114.1
S2-C4-S8: 111.2
C5-C4-S8: 111.6
C4-C5-S6: 109.8
C5-S6-C7: 92.7
S6-C7-S8: 108.8
C7-S8-C4: 96.4